# Calculated reaction thermochemistry (gas phase, 298.15 K, ±3 kJ/mol)

reaction: ΔH (kJ/mol)
NN1CCOC([N+](=O)[O-])C1 + 3 [H][H] = NC1CN(N)CCO1 + 2 O: -459
NN1CCOC([N+](=O)[O-])C1 + ClCl = NN1CCOC([N+](=O)[O-])C1Cl + Cl: -112
Oc1ccccc1Br + ClCl = Oc1cc(Cl)ccc1Br + Cl: -120
Oc1ccccc1Br + Cl = Oc1ccccc1Cl + Br: 5
CSC(N)(C#N)Cc1ccc(F)cc1 + ClCl = N#CC(N)(Cc1ccc(F)cc1)SCCl + Cl: -112
CSC(N)(C#N)Cc1ccc(F)cc1 + ClCl = CSC(N)(C#N)Cc1ccc(F)cc1Cl + Cl: -121
N#Cc1cc(C2CC2)ccc1CN + ClCl = N#Cc1cc(C2CC2)c(Cl)cc1CN + Cl: -119
N#Cc1cc(C2CC2)ccc1CN + [H][H] = CCCc1ccc(CN)c(C#N)c1: -149
CSCNc1cccc(S)c1 + ClCl = Sc1cccc(NCSCCl)c1 + Cl: -119
CSCNc1cccc(S)c1 + O[N+](=O)[O-] = CSCNc1cc(S)cc([N+](=O)[O-])c1 + O: -127
C=C(C)COCOCCF + C = C=C(C)COCOCC + CF: 20
C=C(C)COCOCCF + ClCl = C=C(C)COC(Cl)OCCF + Cl: -141
CN(C)c1ccc(Cl)c(F)n1 + ClCl = CN(C)c1cc(Cl)c(Cl)c(F)n1 + Cl: -115
CN(C)c1ccc(Cl)c(F)n1 + ClCl = CN(C)c1nc(F)c(Cl)cc1Cl + Cl: -98